## Computed tautomeric equilibria (isolated molecules, 298.15 K, ±1.2 to 3 kJ/mol)

tautomer A: tautomer B | ΔH (A to B) (kJ/mol) | ΔG (A to B) (kJ/mol)
- Cc1coc(C(=N)O)n1: Cc1coc(C(N)=O)n1 | -53.4 | -55.4
- N=C(O)N1CC1Cc1ccccc1: NC(=O)N1CC1Cc1ccccc1 | -63.7 | -65.3
- COc1cccc(C(=O)C=[N+]([O-])O)c1: COc1cccc(C(=O)C[N+](=O)[O-])c1 | -11.7 | -16.5
- COc1cccc(C(O)=C=[N+]([O-])O)c1: COc1cccc(C(=O)C[N+](=O)[O-])c1 | -191.1 | -189.2
- COc1cccc(C(O)=C[N+](=O)[O-])c1: COc1cccc(C(=O)C[N+](=O)[O-])c1 | 1.5 | -2.9
- CC(C)C1=CCC(=O)O1: CC(C)c1ccc(O)o1 | 53.5 | 51.1
- CCOC(=O)c1cccc(C(=N)O)c1: CCOC(=O)c1cccc(C(N)=O)c1 | -48.8 | -50.3
- OCc1ccc2[nH]c(Br)nc2c1: OCc1ccc2nc(Br)[nH]c2c1 | 0.2 | 0.0
- OC(O)=C1CC=CCC1: O=C(O)C1CC=CCC1 | -107.9 | -104.7
- C=C(C)CNC(O)=C(N)F: C=C(C)CNC(=O)C(N)F | -127.7 | -126.8
- C=C(C)CN=C(O)C(N)F: C=C(C)CNC(=O)C(N)F | -64.7 | -66.2
- C=C(C)CNC(O)C(=N)F: C=C(C)CNC(=O)C(N)F | -82.9 | -84.0
- C=C(O)OC(C)C=O: CC(=O)OC(C)C=O | -107.6 | -110.4
- CC(=O)OC(C)=CO: CC(=O)OC(C)C=O | -32.5 | -33.1
- C=C(O)OC(C)=CO: CC(=O)OC(C)C=O | -133.3 | -136.1
- O=[N+]([O-])C1=CN1: O=[N+]([O-])C1C=N1 | -188.3 | -184.9
- [O-][N+](O)=c1cn1: O=[N+]([O-])C1C=N1 | -155.0 | -149.2
- CC1CCCC2C=C(Cl)C(=C=NO)C(=NN)C12: CC1CCCc2cc(Cl)c(C=NO)c(NN)c21 | -136.2 | -137.1
- CC1CCCC2=C1C(=NN)C(=CNO)C(Cl)=C2: CC1CCCc2cc(Cl)c(C=NO)c(NN)c21 | -89.4 | -90.9
- CC1CCCC2C=C(Cl)C(=CN=O)C(=NN)C12: CC1CCCc2cc(Cl)c(C=NO)c(NN)c21 | -150.6 | -154.8
- CC1CCC=C2C=C(Cl)C(=CNO)C(=NN)C21: CC1CCCc2cc(Cl)c(C=NO)c(NN)c21 | -84.1 | -87.7
- CCN=C(O)NCF: CCNC(=O)NCF | -75.0 | -74.4
- CCNC(O)=NCF: CCNC(=O)NCF | -62.0 | -62.4